## Vibrations, computed (gas phase, harmonic)

### CC(C)(C)[C@H]1CNC[C@@H](C=O)C1, C10H19NO

Vibrational wavenumbers, cm⁻¹: 16, 62, 124, 137, 168, 225, 249, 256, 271, 280, 310, 319, 354, 376, 391, 429, 451, 466, 508, 538, 698, 771, 798, 854, 880, 906, 941, 945, 950, 958, 961, 980, 1021, 1037, 1045, 1078, 1119, 1155, 1165, 1178, 1189, 1217, 1254, 1274, 1287, 1301, 1310, 1317, 1342, 1350, 1381, 1400, 1402, 1404, 1420, 1431, 1437, 1486, 1487, 1492, 1493, 1498, 1504, 1511, 1515, 1519, 1528, 1775, 2904, 2944, 2960, 3006, 3012, 3025, 3026, 3028, 3035, 3085, 3097, 3099, 3100, 3102, 3105, 3114, 3116, 3117, 3540
Zero-point energy: 737.6 kJ/mol
Entropy at 298.15 K (vibrations below 60 cm^-1 counted as 60): 461.8 J/(mol K)
Rotational constants (GHz): 1.649, 0.549, 0.468

### CC(C)(C)[C@H]1CNC[C@H]1C(F)F, C9H17F2N

Vibrational wavenumbers, cm⁻¹: 64, 70, 125, 145, 173, 211, 227, 258, 269, 297, 312, 327, 363, 384, 420, 435, 499, 540, 573, 617, 669, 787, 840, 869, 946, 949, 953, 962, 966, 999, 1019, 1034, 1049, 1058, 1095, 1110, 1123, 1129, 1174, 1214, 1240, 1243, 1254, 1265, 1290, 1306, 1320, 1355, 1376, 1394, 1401, 1405, 1408, 1435, 1445, 1457, 1488, 1493, 1499, 1514, 1521, 1529, 1532, 1542, 2970, 3006, 3020, 3024, 3028, 3042, 3070, 3088, 3095, 3101, 3102, 3107, 3124, 3126, 3133, 3156, 3568
Zero-point energy: 674.3 kJ/mol
Entropy at 298.15 K (vibrations below 60 cm^-1 counted as 60): 454.9 J/(mol K)
Rotational constants (GHz): 1.242, 0.794, 0.584

### CC(C)(C)[C@H]1CNC[C@@H]1C(F)F, C9H17F2N

Vibrational wavenumbers, cm⁻¹: 66, 70, 84, 164, 174, 215, 227, 263, 276, 295, 317, 337, 353, 382, 415, 444, 503, 526, 571, 593, 681, 792, 872, 909, 939, 949, 952, 961, 984, 998, 1009, 1020, 1040, 1075, 1101, 1116, 1127, 1142, 1162, 1210, 1236, 1254, 1264, 1273, 1285, 1299, 1314, 1349, 1369, 1397, 1403, 1406, 1409, 1433, 1441, 1447, 1488, 1489, 1491, 1511, 1515, 1520, 1523, 1533, 2973, 2982, 3024, 3030, 3034, 3039, 3092, 3097, 3100, 3103, 3104, 3104, 3108, 3109, 3112, 3116, 3540
Zero-point energy: 673.7 kJ/mol
Entropy at 298.15 K (vibrations below 60 cm^-1 counted as 60): 456.9 J/(mol K)
Rotational constants (GHz): 1.242, 0.732, 0.565

### CC(C)(C)[C@H]1CNC[C@H]1Cc1cccc(/N=C/c2cccnn2)c1, C20H26N4

Vibrational wavenumbers, cm⁻¹: 14, 18, 29, 46, 61, 67, 83, 87, 120, 130, 156, 178, 214, 227, 244, 253, 259, 275, 285, 298, 319, 323, 351, 373, 374, 382, 418, 451, 466, 488, 528, 538, 555, 569, 616, 636, 659, 683, 692, 715, 746, 764, 789, 797, 812, 827, 845, 872, 889, 903, 923, 927, 941, 945, 950, 958, 970, 974, 993, 994, 1001, 1016, 1018, 1022, 1025, 1031, 1048, 1061, 1064, 1093, 1102, 1104, 1126, 1151, 1171, 1178, 1181, 1186, 1205, 1205, 1229, 1254, 1263, 1267, 1278, 1291, 1298, 1312, 1326, 1339, 1341, 1353, 1363, 1368, 1397, 1401, 1403, 1407, 1426, 1433, 1454, 1469, 1475, 1484, 1491, 1493, 1497, 1513, 1516, 1517, 1523, 1524, 1533, 1598, 1626, 1634, 1644, 1681, 2992, 3022, 3026, 3029, 3035, 3039, 3043, 3056, 3076, 3079, 3093, 3096, 3101, 3104, 3105, 3107, 3109, 3142, 3165, 3170, 3192, 3193, 3208, 3208, 3222, 3555
Zero-point energy: 1128.0 kJ/mol
Entropy at 298.15 K (vibrations below 60 cm^-1 counted as 60): 656.7 J/(mol K)
Rotational constants (GHz): 0.466, 0.090, 0.082

### CC(C)(C)[C@H]1CNC[C@@H]1NC(=O)c1onnc1Cl, C11H17ClN4O2

Vibrational wavenumbers, cm⁻¹: 14, 25, 41, 58, 90, 94, 146, 167, 187, 222, 234, 244, 268, 272, 280, 310, 323, 349, 359, 390, 405, 428, 453, 492, 530, 558, 562, 605, 641, 675, 693, 696, 781, 785, 833, 888, 908, 942, 949, 953, 964, 986, 994, 1006, 1015, 1019, 1038, 1080, 1106, 1119, 1132, 1145, 1183, 1205, 1232, 1241, 1258, 1266, 1277, 1299, 1304, 1319, 1339, 1359, 1385, 1404, 1407, 1412, 1423, 1434, 1442, 1489, 1490, 1494, 1509, 1515, 1516, 1526, 1528, 1555, 1629, 1740, 2969, 2982, 3023, 3025, 3033, 3043, 3097, 3101, 3102, 3105, 3106, 3109, 3110, 3110, 3144, 3542, 3606
Zero-point energy: 752.7 kJ/mol
Entropy at 298.15 K (vibrations below 60 cm^-1 counted as 60): 564.3 J/(mol K)
Rotational constants (GHz): 0.704, 0.193, 0.172

### CC(C)(C)[C@H]1CNC[C@H]1O[C@H]1CCC[C@H]2CCCCC[C@@H]21, C19H35NO

Vibrational wavenumbers, cm⁻¹: 24, 41, 48, 58, 70, 103, 105, 131, 141, 173, 208, 219, 234, 254, 269, 277, 285, 296, 301, 322, 332, 356, 362, 374, 383, 397, 430, 446, 461, 481, 502, 508, 532, 547, 578, 692, 742, 750, 784, 790, 827, 837, 847, 852, 882, 888, 900, 911, 940, 945, 950, 951, 960, 967, 974, 979, 999, 1009, 1011, 1015, 1041, 1047, 1050, 1071, 1078, 1085, 1098, 1118, 1120, 1124, 1137, 1142, 1157, 1161, 1176, 1194, 1208, 1232, 1241, 1242, 1249, 1259, 1275, 1277, 1282, 1293, 1299, 1305, 1318, 1323, 1327, 1332, 1340, 1348, 1362, 1370, 1377, 1379, 1380, 1386, 1392, 1396, 1397, 1398, 1400, 1403, 1405, 1410, 1415, 1429, 1475, 1481, 1484, 1487, 1488, 1492, 1492, 1493, 1495, 1502, 1505, 1509, 1511, 1511, 1515, 1521, 1526, 2971, 2974, 2996, 2998, 3001, 3010, 3011, 3018, 3020, 3021, 3022, 3024, 3027, 3029, 3030, 3034, 3038, 3051, 3053, 3059, 3065, 3069, 3077, 3077, 3083, 3092, 3094, 3094, 3099, 3103, 3105, 3116, 3116, 3149, 3540
Zero-point energy: 1367.6 kJ/mol
Entropy at 298.15 K (vibrations below 60 cm^-1 counted as 60): 622.8 J/(mol K)
Rotational constants (GHz): 0.468, 0.212, 0.160